Conformers of CCCC(=O)NC(C)=O (calculated, isolated molecules, atoms numbered as in the SMILES, hydrogens last, from a machine-learned potential, ±0.4 kJ/mol)

{"conformer": "1", "shape": "C1-C2-C3-C4 70°; C2-C3-C4-O5 16°; C3-C4-N6-C7 -176°; C4-N6-C7-C8 -2°", "relative_energy_kj_per_mol": 0.0}
{"conformer": "2", "shape": "C1-C2-C3-C4 179°; C2-C3-C4-O5 3°; C3-C4-N6-C7 -179°; C4-N6-C7-C8 0°", "relative_energy_kj_per_mol": 0.7}
{"conformer": "3", "shape": "C1-C2-C3-C4 -179°; C2-C3-C4-O5 -1°; C3-C4-N6-C7 0°; C4-N6-C7-C8 -178°", "relative_energy_kj_per_mol": 2.2}
{"conformer": "4", "shape": "C1-C2-C3-C4 -72°; C2-C3-C4-O5 -7°; C3-C4-N6-C7 3°; C4-N6-C7-C8 180°", "relative_energy_kj_per_mol": 2.5}
{"conformer": "5", "shape": "C1-C2-C3-C4 59°; C2-C3-C4-O5 -106°; C3-C4-N6-C7 -177°; C4-N6-C7-C8 1°", "relative_energy_kj_per_mol": 2.8}